Electron affinities of radicals, calculated (isolated molecules, 298.15 K, from a machine-learned potential, ±0.5 kcal/mol)

| radical | anion | electron affinity (kcal/mol) |
| --- | --- | --- |
| [CH2]C(=O)CC(=O)Oc1ccccc1 | [CH2-]C(=O)CC(=O)Oc1ccccc1 | 54.0 |
| CC(=O)[CH]C(=O)Oc1ccccc1 | CC(=O)[CH-]C(=O)Oc1ccccc1 | 70.5 |
| CC(=O)[CH]C(=O)[N+](=O)[O-] | CC(=O)[CH-]C(=O)[N+](=O)[O-] | 89.1 |
| [CH2]C(=O)NC(=O)CC(=O)Cc1ccccc1 | [CH2-]C(=O)NC(=O)CC(=O)Cc1ccccc1 | 58.1 |
| CC(=O)[N]C(=O)CC(=O)Cc1ccccc1 | CC(=O)[N-]C(=O)CC(=O)Cc1ccccc1 | 88.2 |
| CC(=O)NC(=O)[CH]C(=O)Cc1ccccc1 | CC(=O)NC(=O)[CH-]C(=O)Cc1ccccc1 | 81.3 |
| CC(=O)NC(=O)CC(=O)[CH]c1ccccc1 | CC(=O)NC(=O)CC(=O)[CH-]c1ccccc1 | 65.6 |
| [CH2]C(=O)OC(=O)CC(=O)CC#N | [CH2-]C(=O)OC(=O)CC(=O)CC#N | 71.0 |
| CC(=O)OC(=O)[CH]C(=O)CC#N | CC(=O)OC(=O)[CH-]C(=O)CC#N | 89.1 |
| CC(=O)OC(=O)CC(=O)[CH]C#N | CC(=O)OC(=O)CC(=O)[CH-]C#N | 80.8 |
| CC(C)(C)C(=O)[CH]C(=O)CO | CC(C)(C)C(=O)[CH-]C(=O)CO | 73.5 |
| CC(C)(C)C(=O)CC(=O)[CH]O | CC(C)(C)C(=O)CC(=O)[CH-]O | 42.8 |
| CC(C)(C)C(=O)[CH]C(=O)[N+](=O)[O-] | CC(C)(C)C(=O)[CH-]C(=O)[N+](=O)[O-] | 84.7 |
| CC(C)(C)C(=O)[CH]C(=O)c1ccc(C#N)cc1 | CC(C)(C)C(=O)[CH-]C(=O)c1ccc(C#N)cc1 | 78.0 |
| C[C](C)C(=O)CC(=O)C(C)C | C[C-](C)C(=O)CC(=O)C(C)C | 43.7 |
| CC(C)C(=O)[CH]C(=O)C(C)C | CC(C)C(=O)[CH-]C(=O)C(C)C | 67.0 |